Geometry and vibrations (computed, isolated molecules, Å, at the energy minimum)

**CC(C)(C)c1ccc2cccc(C(C)(C)C)c2c1, C18H24**

Frequencies (harmonic, cm-1): 39, 57, 86, 115, 116, 169, 180, 189, 214, 233, 248, 256, 271, 316, 334, 336, 338, 350, 355, 377, 389, 396, 418, 450, 466, 481, 520, 544, 555, 556, 600, 663, 689, 705, 767, 810, 811, 820, 850, 882, 903, 920, 926, 945, 947, 948, 955, 960, 971, 980, 990, 1022, 1046, 1051, 1052, 1057, 1098, 1132, 1166, 1174, 1211, 1230, 1240, 1244, 1246, 1254, 1286, 1308, 1312, 1353, 1392, 1399, 1400, 1403, 1404, 1414, 1429, 1433, 1477, 1482, 1487, 1487, 1491, 1495, 1498, 1498, 1509, 1510, 1512, 1516, 1526, 1533, 1547, 1622, 1646, 1672, 3026, 3028, 3031, 3032, 3034, 3038, 3101, 3102, 3102, 3103, 3105, 3109, 3110, 3114, 3115, 3118, 3146, 3147, 3170, 3175, 3192, 3195, 3228, 3285
Zero-point energy: 10.134 eV
Entropy at 298.15 K (vibrations below 60 cm^-1 counted as 60): 549.4 J/(mol K)
Rotational constants (GHz): 0.640, 0.314, 0.232

42
CC(C)(C)c1ccc2cccc(C(C)(C)C)c2c1
C -1.808 1.100 2.903
H -4.108 -0.407 0.978
C 2.655 -0.235 -1.679
C -2.060 -0.246 0.410
H 2.649 1.670 2.087
H -3.899 0.744 3.110
C 0.419 0.134 0.064
H 2.277 -1.247 -1.531
H -0.375 -2.125 -0.862
H -2.122 -0.624 -3.043
C 3.478 1.865 -0.651
H -4.053 -2.104 -0.315
H 1.946 0.313 -2.300
C 0.587 1.426 2.503
C -0.777 0.260 0.829
H 3.712 2.410 0.262
H 4.860 -0.429 -0.132
H -4.407 -0.567 -1.123
H -1.753 -2.944 -0.147
C 1.705 1.278 1.734
H 3.593 -0.308 -2.230
H -1.698 1.612 3.850
C -1.445 -2.284 -0.959
C -3.131 -0.045 1.256
C 3.937 -0.338 0.441
H -3.821 -1.942 -2.053
H 3.559 -1.339 0.649
H -2.617 0.788 -2.104
C -3.019 0.621 2.493
H 2.766 2.458 -1.226
H 0.373 -0.363 -0.886
H 4.397 1.772 -1.232
C -3.730 -1.421 -1.101
H 0.643 1.931 3.459
C -0.672 0.929 2.080
H -0.933 0.294 -2.122
C -2.271 -0.988 -0.917
H -1.626 -2.801 -1.902
C 2.905 0.475 -0.351
H 4.177 0.137 1.392
C 1.636 0.620 0.480
C -1.953 -0.077 -2.113

**C=C[C@H](CF)OC(=O)Cc1ccncc1, C11H12FNO2**

Frequencies (harmonic, cm-1): 16, 28, 37, 54, 89, 94, 134, 181, 205, 250, 304, 316, 371, 383, 412, 466, 490, 530, 596, 646, 677, 688, 731, 774, 819, 860, 882, 887, 959, 962, 971, 982, 989, 1005, 1009, 1015, 1030, 1077, 1093, 1105, 1149, 1155, 1168, 1231, 1243, 1263, 1282, 1294, 1300, 1323, 1333, 1372, 1401, 1431, 1447, 1453, 1482, 1504, 1531, 1613, 1646, 1696, 1804, 3066, 3085, 3086, 3128, 3149, 3155, 3168, 3174, 3176, 3194, 3197, 3250
Zero-point energy: 5.831 eV
Entropy at 298.15 K (vibrations below 60 cm^-1 counted as 60): 503.2 J/(mol K)
Rotational constants (GHz): 1.085, 0.352, 0.335

27
C=C[C@H](CF)OC(=O)Cc1ccncc1
H -1.321 1.288 1.869
H 1.509 -1.753 -2.128
C -0.808 2.025 -1.416
H 0.557 -2.778 1.909
C -1.305 1.411 -0.270
C 2.037 -1.530 -0.111
H 0.240 -0.948 -1.052
H 0.010 2.730 -1.354
O 0.520 -0.312 1.335
C 0.664 1.012 1.136
C 1.490 -2.284 2.177
C -0.687 1.683 1.077
C -2.344 0.501 -0.426
C 1.722 -1.089 1.287
H 2.541 -0.490 1.686
H 2.319 -2.985 2.084
F 1.407 -1.885 3.498
C -2.835 0.249 -1.702
H -0.532 2.748 1.225
H -3.644 -0.455 -1.843
N -2.364 0.830 -2.807
H 3.012 -1.986 -0.238
O 1.719 1.566 0.982
H -2.763 -0.011 0.430
H -0.991 2.167 -3.551
C 1.214 -1.407 -1.149
C -1.365 1.703 -2.647

**O=C(O)c1cnc(-c2ccccc2)nc1, C11H8N2O2**

Frequencies (harmonic, cm-1): 38, 48, 69, 111, 154, 217, 263, 267, 400, 411, 426, 430, 454, 520, 549, 604, 623, 651, 657, 703, 723, 759, 775, 827, 844, 869, 960, 991, 1004, 1012, 1014, 1017, 1044, 1052, 1080, 1099, 1134, 1173, 1194, 1219, 1230, 1265, 1336, 1350, 1352, 1390, 1419, 1476, 1486, 1534, 1588, 1634, 1639, 1652, 1804, 3183, 3190, 3194, 3196, 3205, 3220, 3221, 3776
Zero-point energy: 4.695 eV
Entropy at 298.15 K (vibrations below 60 cm^-1 counted as 60): 451.9 J/(mol K)
Rotational constants (GHz): 2.382, 0.272, 0.244

23
O=C(O)c1cnc(-c2ccccc2)nc1
C 0.506 -1.349 -1.909
C 0.141 -1.924 -3.119
C -1.675 -0.328 -1.741
C -2.036 -0.905 -2.951
H 2.388 1.960 4.954
O 0.259 2.480 4.348
O 2.265 1.504 4.112
C -1.130 -1.705 -3.641
H 2.553 0.163 2.061
C 1.555 0.362 1.695
C -0.585 1.351 1.861
H 1.488 -1.512 -1.492
H 0.846 -2.544 -3.653
C 0.675 1.157 2.419
H -1.318 1.960 2.376
C -0.401 -0.547 -1.212
N -0.939 0.813 0.702
N 1.220 -0.187 0.532
H -3.023 -0.734 -3.355
H -1.414 -2.155 -4.582
H -2.369 0.292 -1.194
C 1.010 1.787 3.711
C -0.017 0.061 0.079

**C#C[C@H]1N[C@H]1CCO, C6H9NO**

Frequencies (harmonic, cm-1): 44, 123, 174, 198, 248, 345, 376, 487, 521, 574, 610, 644, 667, 792, 807, 877, 924, 940, 974, 1037, 1053, 1114, 1143, 1183, 1223, 1249, 1256, 1288, 1354, 1385, 1412, 1462, 1471, 1483, 1528, 2184, 2983, 3048, 3088, 3102, 3143, 3168, 3464, 3525, 3733
Zero-point energy: 3.869 eV
Entropy at 298.15 K (vibrations below 60 cm^-1 counted as 60): 372.2 J/(mol K)
Rotational constants (GHz): 3.550, 1.300, 1.198

17
C#C[C@H]1N[C@H]1CCO
H 0.988 0.892 -0.301
O -1.141 2.075 0.646
C -0.905 1.796 -0.719
H -1.129 -1.114 -1.246
H 3.647 -0.887 1.660
C 2.674 -1.096 1.291
H -1.841 1.538 -1.229
C 0.249 -1.615 0.369
N -0.868 -0.802 0.895
C 0.108 0.675 -0.906
H -0.531 2.714 -1.169
H -1.693 -1.384 0.973
H -1.125 1.231 1.113
H 0.424 0.630 -1.950
H 0.047 -2.665 0.208
C 1.564 -1.328 0.883
C -0.468 -0.659 -0.517